Calculated bond strengths (isolated molecules, 298.15 K, ±2 kJ/mol)

**C=Cc1ccc2ccc(-c3ccccc3)nc2c1**

bond  radicals formed                                        bond dissociation enthalpy (kJ/mol)
C-C   vinyl radical ([CH]=C) + [c]1ccc2ccc(-c3ccccc3)nc2c1   486
C-H   C=Cc1[c]c2nc(-c3ccccc3)ccc2cc1 + hydrogen atom ([H])   480
C-C   C=Cc1ccc2cc[c]nc2c1 + phenyl radical ([c]1ccccc1)      473
C-H   C=Cc1c[c]c2ccc(-c3ccccc3)nc2c1 + hydrogen atom ([H])   471
C-H   C=Cc1ccc2ccc(-c3cc[c]cc3)nc2c1 + hydrogen atom ([H])   471
C-H   C=Cc1ccc2ccc(-c3c[c]ccc3)nc2c1 + hydrogen atom ([H])   470
C-H   C=Cc1ccc2[c]cc(-c3ccccc3)nc2c1 + hydrogen atom ([H])   470
C-H   C=Cc1[c]cc2ccc(-c3ccccc3)nc2c1 + hydrogen atom ([H])   469
C-H   C=Cc1ccc2c[c]c(-c3ccccc3)nc2c1 + hydrogen atom ([H])   465
C-H   C=Cc1ccc2ccc(-c3[c]cccc3)nc2c1 + hydrogen atom ([H])   464
C-H   [CH]=Cc1ccc2ccc(-c3ccccc3)nc2c1 + hydrogen atom ([H])  462
C-H   C=[C]c1ccc2ccc(-c3ccccc3)nc2c1 + hydrogen atom ([H])   428

**CC=CO[N+](=O)[O-]**

bond  radicals formed                               bond dissociation enthalpy (kJ/mol)
C-H   C[C]=CO[N+](=O)[O-] + hydrogen atom ([H])     464
C-H   CC=[C]O[N+](=O)[O-] + hydrogen atom ([H])     464
C-C   methyl radical ([CH3]) + [CH]=CO[N+](=O)[O-]  440
C-O   [CH]=CC + [O][N+](=O)[O-]                     390
C-H   [CH2]C=CO[N+](=O)[O-] + hydrogen atom ([H])   363
N-O   CC=C[O] + O=[N+][O-]                          55